**Geometry and vibrations of C=CC[C@](C)(COCO)[C@]1(B(O)O/C=C/OC)CN[C@@H](NN)O1, C13H26BN3O6, calculated (isolated molecules, Å, at the energy minimum)**

Frequencies (harmonic, cm-1): 24, 33, 50, 57, 59, 62, 79, 89, 95, 112, 120, 142, 146, 155, 172, 176, 186, 221, 237, 246, 263, 275, 277, 284, 292, 310, 317, 342, 344, 352, 371, 396, 414, 430, 448, 474, 525, 540, 569, 572, 598, 607, 640, 667, 678, 696, 744, 816, 847, 859, 895, 908, 912, 933, 948, 957, 978, 983, 986, 997, 1009, 1016, 1030, 1036, 1045, 1074, 1078, 1098, 1109, 1120, 1128, 1140, 1145, 1146, 1169, 1184, 1202, 1212, 1224, 1236, 1237, 1247, 1258, 1270, 1289, 1294, 1315, 1316, 1322, 1339, 1358, 1359, 1362, 1380, 1392, 1394, 1397, 1407, 1412, 1422, 1456, 1463, 1478, 1490, 1503, 1505, 1510, 1513, 1516, 1517, 1524, 1546, 1665, 1689, 1705, 2990, 3003, 3006, 3015, 3017, 3027, 3036, 3074, 3080, 3080, 3107, 3113, 3126, 3134, 3136, 3161, 3170, 3202, 3206, 3229, 3463, 3478, 3553, 3591, 3790, 3831
Zero-point energy: 1093.2 kJ/mol
Entropy at 298.15 K (vibrations below 60 cm^-1 counted as 60): 713.3 J/(mol K)
Rotational constants (GHz): 0.293, 0.206, 0.164

49
C=CC[C@](C)(COCO)[C@]1(B(O)O/C=C/OC)CN[C@@H](NN)O1
H 0.059 -0.034 -5.354
H -2.880 2.367 0.444
H -2.821 -0.680 -0.791
C -2.640 0.380 0.876
C 2.081 2.416 1.619
H 0.313 -1.391 -6.477
H 0.927 0.085 4.072
H 2.989 -3.189 -0.603
O 1.521 -1.624 0.574
H -0.968 2.315 1.879
C 0.575 -1.586 -3.263
C 2.122 0.921 1.693
N -2.206 1.636 0.263
O 1.136 0.948 -1.209
H -3.238 0.546 1.779
H -1.056 -1.422 -5.340
H 1.311 0.688 -2.119
C -0.018 -1.116 -5.482
H -0.348 2.623 0.243
H 1.517 -3.600 1.112
H 2.569 0.534 0.779
H 0.245 -3.114 -0.055
H -0.741 0.124 3.484
O -0.574 -0.721 -1.387
C 2.436 3.228 2.615
O 2.070 -3.307 -0.855
C 1.028 -1.292 1.868
O 0.832 -1.793 -4.576
H 2.767 0.628 2.526
C -0.383 -0.804 -2.754
H -5.290 -0.359 -0.658
C 0.768 0.211 1.926
C -0.301 0.513 0.847
B 0.155 0.186 -0.652
N -3.420 -0.453 -0.002
H 2.404 4.303 2.504
H 1.769 -1.577 2.624
H 0.095 -1.825 2.065
H 1.235 -2.152 -2.620
H -1.089 -0.235 -3.342
C -0.903 1.922 0.860
H 1.763 2.845 0.676
O -1.455 -0.299 1.195
N -4.566 0.298 -0.409
H 2.778 2.836 3.564
H -4.353 0.864 -1.223
C 1.285 -2.972 0.244
H 0.239 1.601 3.512
C 0.259 0.528 3.331